Computed bonds broken and formed (gas phase, 298.15 K, bond dissociation enthalpies in kcal/mol, from a machine-learned potential, ±0.5 kcal/mol):

CC(Br)CCN + OO (hydrogen peroxide) -> O (water) + CC(Br)CC(N)O; broken H-C in CC(Br)CCN 92.0, O-O in OO (hydrogen peroxide) 50.1; formed H-O in O (water) 118.6, C-O in CC(Br)CC(N)O 94.3; ΔH 142.1 - 212.9 = -70.8 kcal/mol

NC(=O)c1ccc(N)nn1 + F (hydrogen fluoride) -> NF + Nc1ccc(C=O)nn1; broken N-C in NC(=O)c1ccc(N)nn1 105.0, F-H in F (hydrogen fluoride) 136.3; formed N-F in NF 69.7, C-H in Nc1ccc(C=O)nn1 93.7; ΔH 241.3 - 163.4 = 77.9 kcal/mol

[O-][N+]#CCF + Cl (hydrogen chloride) -> FCCl + C#[N+][O-]; broken C-C in [O-][N+]#CCF 92.7, Cl-H in Cl (hydrogen chloride) 103.0; formed C-Cl in FCCl 84.9, C-H in C#[N+][O-] 104.7; ΔH 195.7 - 189.6 = 6.1 kcal/mol